Calculated effects of one substituent (gas phase, 298.15 K, machine-learned potential, ±0.6 kcal/mol):

Bond dissociation enthalpy:

substituent: molecule, product, bond dissociation enthalpy (kcal/mol)
vinyl: C=CC(C#N)CBr, C=C[CH]CBr + [C]#N, 101.7
4-chlorophenyl: N#CC(CBr)c1ccc(Cl)cc1, [C]#N + Clc1ccc([CH]CBr)cc1, 103.1
carbamoyl: N#CC(CBr)C(N)=O, [C]#N + NC(=O)[CH]CBr, 110.4
methyl: CC(C#N)CBr, C[CH]CBr + [C]#N, 114.1
methoxymethyl: COCC(C#N)CBr, COC[CH]CBr + [C]#N, 114.9
allyl: C=CCC(C#N)CBr, C=CC[CH]CBr + [C]#N, 115.0
aminomethyl: N#CC(CN)CBr, [C]#N + NC[CH]CBr, 116.0
H: N#CCCBr, [C]#N + [CH2]CBr, 116.7

Hydrogenation of the C#C bond to C=C with [H][H]:

substituent: molecule, product, reaction enthalpy (kcal/mol)
fluoro: FCC#CCc1ccccc1, FCC=CCc1ccccc1, -42.8
trifluoromethyl: FC(F)(F)CC#CCc1ccccc1, FC(F)(F)CC=CCc1ccccc1, -42.2
methoxy: COCC#CCc1ccccc1, COCC=CCc1ccccc1, -41.6
benzyl: C(#CCc1ccccc1)CCc1ccccc1, C(=CCc1ccccc1)CCc1ccccc1, -41.2
phenoxy: C(#CCc1ccccc1)COc1ccccc1, C(=CCc1ccccc1)COc1ccccc1, -41.1
H: CC#CCc1ccccc1, CC=CCc1ccccc1, -39.7
isopropyl: CC(C)CC#CCc1ccccc1, CC(C)CC=CCc1ccccc1, -39.5
tert-butyl: CC(C)(C)CC#CCc1ccccc1, CC(C)(C)CC=CCc1ccccc1, -38.3

Proton affinity:

substituent: molecule, product, proton affinity (kcal/mol)
cyano: C#CCOC(=O)CC#N, C#CCOC(=[OH+])CC#N, 187.0
nitrooxy: C#CCOC(=O)CO[N+](=O)[O-], C#CCOC(=[OH+])CO[N+](=O)[O-], 189.1
chloro: C#CCOC(=O)CCl, C#CCOC(=[OH+])CCl, 194.3
ethynyl: C#CCOC(=O)CC#C, C#CCOC(=[OH+])CC#C, 198.9
oxiranyl: C#CCOC(=O)CC1CO1, C#CCOC(=[OH+])CC1CO1, 205.6
acetyl: C#CCOC(=O)CC(C)=O, C#CCOC(=[OH+])CC(C)=O, 208.5
4-aminophenyl: C#CCOC(=O)Cc1ccc(N)cc1, C#CCOC(=[OH+])Cc1ccc(N)cc1, 208.7
methoxycarbonyl: C#CCOC(=O)CC(=O)OC, C#CCOC(=[OH+])CC(=O)OC, 209.4